Computed enthalpies of isomers of C9H10F3NO (gas phase, 298.15 K, from a machine-learned potential, ±0.03 eV):

isomer: relative enthalpy (eV)
- Nc1cc(CCO)cc(C(F)(F)F)c1: 0.000
- CCOc1c(N)cccc1C(F)(F)F: 0.329
- OCc1cccc(NCC(F)(F)F)c1: 0.370
- N[C@@H](COc1ccccc1)C(F)(F)F: 0.462